Bond strengths, calculated (isolated molecules, 298.15 K, ±2 kJ/mol)

COC(CC#N)=NC[N+](=O)[O-]

bond  radicals formed                                     bond dissociation enthalpy (kJ/mol)
C-N   [CH2]N=C(CC#N)OC + O=[N+][O-]                       209.8
C-O   methyl radical ([CH3]) + N#CCC([O])=NC[N+](=O)[O-]  321.7
C-N   COC(=[N])CC#N + [CH2][N+](=O)[O-]                   341.1
C-C   CO[C]=NC[N+](=O)[O-] + [CH2]C#N                     358.6
C-H   COC(CC#N)=N[CH][N+](=O)[O-] + hydrogen atom ([H])   360.8
C-H   COC([CH]C#N)=NC[N+](=O)[O-] + hydrogen atom ([H])   378.8
C-H   [CH2]OC(CC#N)=NC[N+](=O)[O-] + hydrogen atom ([H])  420.4
C-O   methoxy radical (C[O]) + N#CC[C]=NC[N+](=O)[O-]     422.0
C-C   [CH2]C(=NC[N+](=O)[O-])OC + [C]#N                   467.1

CCN1CCC(C(=O)O)CC1=O

bond  radicals formed                                   bond dissociation enthalpy (kJ/mol)
C-C   methyl radical ([CH3]) + [CH2]N1CCC(C(=O)O)CC1=O  350.0
C-H   CCN1[CH]CC(C(=O)O)CC1=O + hydrogen atom ([H])     378.1
C-H   CCN1CC[C](C(=O)O)CC1=O + hydrogen atom ([H])      378.9
C-C   CCN1CC[CH]CC1=O + O=[C]O                          381.1
C-N   ethyl radical ([CH2]C) + O=C1CC(C(=O)O)CC[N]1     390.5
C-H   C[CH]N1CCC(C(=O)O)CC1=O + hydrogen atom ([H])     395.6
C-H   CCN1CCC(C(=O)O)[CH]C1=O + hydrogen atom ([H])     396.2
C-H   CCN1C[CH]C(C(=O)O)CC1=O + hydrogen atom ([H])     420.6
C-H   [CH2]CN1CCC(C(=O)O)CC1=O + hydrogen atom ([H])    427.6
C-O   CCN1CCC([C]=O)CC1=O + hydroxyl radical ([OH])     458.6
O-H   CCN1CCC(C([O])=O)CC1=O + hydrogen atom ([H])      460.1

CN(C)CNc1cccc(CN)c1

bond  radicals formed                                 bond dissociation enthalpy (kJ/mol)
C-N   [CH2]N(C)C + [NH]c1cccc(CN)c1                   280.9
C-N   [CH2]c1cccc(NCN(C)C)c1 + amino radical ([NH2])  305.4
C-N   C[N]C + [CH2]Nc1cccc(CN)c1                      305.5
C-N   methyl radical ([CH3]) + C[N]CNc1cccc(CN)c1     332.5
C-H   CN(C)CNc1cccc([CH]N)c1 + hydrogen atom ([H])    334.6
N-H   CN(C)C[N]c1cccc(CN)c1 + hydrogen atom ([H])     370.0
C-H   CN(C)[CH]Nc1cccc(CN)c1 + hydrogen atom ([H])    380.0
C-H   [CH2]N(C)CNc1cccc(CN)c1 + hydrogen atom ([H])   391.1
C-C   CN(C)CNc1c[c]ccc1 + [CH2]N                      396.2
N-H   CN(C)CNc1cccc(C[NH])c1 + hydrogen atom ([H])    419.3
C-N   CN(C)C[NH] + NCc1c[c]ccc1                       421.9
C-H   CN(C)CNc1c[c]cc(CN)c1 + hydrogen atom ([H])     468.6
C-H   CN(C)CNc1[c]c(CN)ccc1 + hydrogen atom ([H])     471.2
C-H   CN(C)CNc1[c]ccc(CN)c1 + hydrogen atom ([H])     472.1
C-H   CN(C)CNc1cc[c]c(CN)c1 + hydrogen atom ([H])     474.8